A distorted molecule, computed positions (Å) and forces (eV/Å, ±0.009). Atoms in the order of the SMILES, hydrogens last

# C=C[C@H](O/C=C\C1CC1)[N+](=O)[O-]

Energy above the relaxed shape: 1.171 eV

atom  x (Å)   y (Å)   z (Å)   Fx (eV/Å)  Fy (eV/Å)  Fz (eV/Å)
C1    0.735   -3.951  1.270   0.000      -0.002     0.020
C2    0.340   -2.682  1.263   -0.039     0.084      -0.155
C3    0.239   -1.890  0.007   -0.501     0.452      0.443
O4    0.770   -0.636  0.200   0.240      0.246      0.057
C5    0.920   0.092   -0.970  0.026      -0.069     0.056
C6    0.538   1.363   -1.044  0.011      -0.007     -0.023
C7    -0.140  2.109   0.023   0.005      0.034      -0.037
C8    -1.090  3.213   -0.370  -0.003     0.007      0.004
C9    0.230   3.557   0.244   -0.007     -0.001     0.038
N10   -1.334  -1.654  -0.285  8.794      -13.819    -8.263
O11   -1.699  -2.603  -1.113  -0.222     2.325      1.741
O12   -1.887  -0.865  0.179   -7.874     10.646     6.079
H13   0.796   -4.512  2.190   -0.005     -0.011     0.017
H14   1.006   -4.461  0.355   -0.008     0.008      -0.010
H15   0.062   -2.156  2.166   0.016      -0.015     0.060
H16   0.653   -2.412  -0.858  -0.409     0.110      -0.048
H17   1.402   -0.439  -1.782  -0.012     0.006      0.004
H18   0.752   1.882   -1.971  -0.010     0.004      0.008
H19   -0.403  1.531   0.895   0.015      0.006      0.031
H20   -1.980  3.333   0.226   -0.009     0.009      0.011
H21   -1.218  3.398   -1.426  -0.003     -0.001     -0.017
H22   0.993   3.974   -0.395  -0.005     -0.008     -0.002
H23   0.243   3.913   1.263   0.001      -0.001     -0.014

Bond to hydrogen, length, relaxed length, force on H away from its neighbour:
C1–H13 1.079 1.079 0.020
C1–H14 1.082 1.082 0.003
C2–H15 1.081 1.081 0.039
C3–H16 1.092 1.092 -0.170
C5–H17 1.083 1.083 -0.011
C6–H18 1.084 1.084 -0.007
C7–H19 1.079 1.079 0.018
C8–H20 1.078 1.078 0.015
C8–H21 1.080 1.080 0.017
C9–H22 1.079 1.079 -0.005
C9–H23 1.079 1.079 -0.014